Conformers, computed (isolated molecules, atoms numbered as in the SMILES, hydrogens last, machine-learned potential, ±0.4 kJ/mol)

C#CCC(=O)C[C@@H](O)P(C)C

conformer: shape, energy above the lowest (kJ/mol)
1: C2-C3-C4-O5 -149°; C3-C4-C6-C7 171°; C4-C6-C7-O8 62°; C6-C7-O8-H18 -64°; C6-C7-P9-C10 -175°; hydrogen bond O8-H···O5 2.09 Å, 0.0
2: C2-C3-C4-O5 128°; C3-C4-C6-C7 176°; C4-C6-C7-O8 61°; C6-C7-O8-H18 -64°; C6-C7-P9-C10 171°; hydrogen bond O8-H···O5 2.10 Å, 4.9
3: C2-C3-C4-O5 139°; C3-C4-C6-C7 -116°; C4-C6-C7-O8 -63°; C6-C7-O8-H18 39°; C6-C7-P9-C10 172°; hydrogen bond O8-H···O5 2.00 Å, 5.4
4: C2-C3-C4-O5 -142°; C3-C4-C6-C7 55°; C4-C6-C7-O8 47°; C6-C7-O8-H18 55°; C6-C7-P9-C10 -78°, 8.8
5: C2-C3-C4-O5 4°; C3-C4-C6-C7 179°; C4-C6-C7-O8 61°; C6-C7-O8-H18 -65°; C6-C7-P9-C10 174°; hydrogen bond O8-H···O5 2.11 Å, 9.6

C#CC[C@@H](O)CC(=O)CC(=O)OC

1: C2-C3-C4-O5 178°; C3-C4-O5-H18 -176°; C3-C4-C6-C7 -180°; C4-C6-C7-O8 11°; C6-C7-C9-C10 75°; hydrogen bond O5-H···O8 2.08 Å, 0.0
2: C2-C3-C4-O5 177°; C3-C4-O5-H18 -175°; C3-C4-C6-C7 -179°; C4-C6-C7-O8 7°; C6-C7-C9-C10 76°; hydrogen bond O5-H···O8 2.09 Å, 0.1
3: C2-C3-C4-O5 -178°; C3-C4-O5-H18 74°; C3-C4-C6-C7 -58°; C4-C6-C7-O8 -33°; C6-C7-C9-C10 61°; hydrogen bond O5-H···O8 2.06 Å, 3.3
4: C2-C3-C4-O5 -67°; C3-C4-O5-H18 -178°; C3-C4-C6-C7 178°; C4-C6-C7-O8 15°; C6-C7-C9-C10 77°; hydrogen bond O5-H···O8 2.06 Å, 3.5
5: C2-C3-C4-O5 57°; C3-C4-O5-H18 -53°; C3-C4-C6-C7 68°; C4-C6-C7-O8 17°; C6-C7-C9-C10 79°, 4.9